Enthalpies of homolysis, computed (gas phase, 298.15 K, some bonds left out, machine-learned potential, ±2 kJ/mol):

Cc1onnc1C(F)(F)F:

bond	radicals formed	enthalpy of homolysis (kJ/mol)
C-C	Cc1[c]nno1 + F[C](F)F	484.2
C-F	Cc1onnc1[C](F)F + fluorine atom, [F]	507.9
C-H	[CH2]c1onnc1C(F)(F)F + hydrogen atom, [H]	387.0

Cc1onnc1[N+](=O)[O-]:

bond	radicals formed	enthalpy of homolysis (kJ/mol)
C-H	[CH2]c1onnc1[N+](=O)[O-] + hydrogen atom, [H]	383.9
C-N	Cc1[c]nno1 + O=[N+][O-]	311.3

Cc1sc(Cc2ncc(Cl)s2)c(S(=O)(=O)CN(C)C)c1[Si](C)(C)C:

bond	radicals formed	enthalpy of homolysis (kJ/mol)
C-C	methyl radical, [CH3] + CN(C)CS(=O)(=O)c1c([Si](C)(C)C)[c]sc1Cc1ncc(Cl)s1	422.7
C-C	Cc1s[c]c(S(=O)(=O)CN(C)C)c1[Si](C)(C)C + [CH2]c1ncc(Cl)s1	400.1
C-C	[CH2]c1sc(C)c([Si](C)(C)C)c1S(=O)(=O)CN(C)C + Clc1cn[c]s1	376.7
C-Cl	Cc1sc(Cc2nc[c]s2)c(S(=O)(=O)CN(C)C)c1[Si](C)(C)C + chlorine atom, [Cl]	406.7
C-S	Cc1sc(Cc2ncc(Cl)s2)[c]c1[Si](C)(C)C + CN(C)C[S](=O)=O	306.6
C-S	Cc1sc(Cc2ncc(Cl)s2)c([S](=O)=O)c1[Si](C)(C)C + [CH2]N(C)C	260.1
C-N	[CH2]S(=O)(=O)c1c(Cc2ncc(Cl)s2)sc(C)c1[Si](C)(C)C + C[N]C	339.9
C-N	C[N]CS(=O)(=O)c1c(Cc2ncc(Cl)s2)sc(C)c1[Si](C)(C)C + methyl radical, [CH3]	333.9
C-Si	Cc1[c]c(S(=O)(=O)CN(C)C)c(Cc2ncc(Cl)s2)s1 + C[Si](C)C	445.2
C-Si	Cc1sc(Cc2ncc(Cl)s2)c(S(=O)(=O)CN(C)C)c1[Si](C)C + methyl radical, [CH3]	371.2
C-H	[CH2]c1sc(Cc2ncc(Cl)s2)c(S(=O)(=O)CN(C)C)c1[Si](C)(C)C + hydrogen atom, [H]	368.6
C-H	Cc1sc([CH]c2ncc(Cl)s2)c(S(=O)(=O)CN(C)C)c1[Si](C)(C)C + hydrogen atom, [H]	327.9
C-H	Cc1sc(Cc2n[c]c(Cl)s2)c(S(=O)(=O)CN(C)C)c1[Si](C)(C)C + hydrogen atom, [H]	482.6
C-H	Cc1sc(Cc2ncc(Cl)s2)c(S(=O)(=O)[CH]N(C)C)c1[Si](C)(C)C + hydrogen atom, [H]	372.0
C-H	[CH2]N(C)CS(=O)(=O)c1c(Cc2ncc(Cl)s2)sc(C)c1[Si](C)(C)C + hydrogen atom, [H]	386.0
C-H	[CH2][Si](C)(C)c1c(C)sc(Cc2ncc(Cl)s2)c1S(=O)(=O)CN(C)C + hydrogen atom, [H]	422.0

Cc1sc(OC(=O)c2cnc(CO)c(O)c2)cc1C(F)(F)F:

bond	radicals formed	enthalpy of homolysis (kJ/mol)
C-C	methyl radical, [CH3] + O=C(Oc1cc(C(F)(F)F)[c]s1)c1cnc(CO)c(O)c1	460.2
C-O	Cc1s[c]cc1C(F)(F)F + [O]C(=O)c1cnc(CO)c(O)c1	425.9
C-O	Cc1sc([O])cc1C(F)(F)F + O=[C]c1cnc(CO)c(O)c1	257.5
C-C	Cc1sc(O[C]=O)cc1C(F)(F)F + OCc1nc[c]cc1O	453.3
C-C	Cc1sc(OC(=O)c2cn[c]c(O)c2)cc1C(F)(F)F + [CH2]O	410.4
C-O	[CH2]c1ncc(C(=O)Oc2cc(C(F)(F)F)c(C)s2)cc1O + hydroxyl radical, [OH]	348.5
C-O	Cc1sc(OC(=O)c2c[c]c(CO)nc2)cc1C(F)(F)F + hydroxyl radical, [OH]	477.7
C-C	Cc1[c]cc(OC(=O)c2cnc(CO)c(O)c2)s1 + F[C](F)F	472.9
C-F	Cc1sc(OC(=O)c2cnc(CO)c(O)c2)cc1[C](F)F + fluorine atom, [F]	503.4
C-H	[CH2]c1sc(OC(=O)c2cnc(CO)c(O)c2)cc1C(F)(F)F + hydrogen atom, [H]	366.0
C-H	Cc1sc(OC(=O)c2[c]nc(CO)c(O)c2)cc1C(F)(F)F + hydrogen atom, [H]	456.8
C-H	Cc1sc(OC(=O)c2cnc([CH]O)c(O)c2)cc1C(F)(F)F + hydrogen atom, [H]	331.3
O-H	Cc1sc(OC(=O)c2cnc(C[O])c(O)c2)cc1C(F)(F)F + hydrogen atom, [H]	438.6
O-H	Cc1sc(OC(=O)c2cnc(CO)c([O])c2)cc1C(F)(F)F + hydrogen atom, [H]	382.7
C-H	Cc1sc(OC(=O)c2[c]c(O)c(CO)nc2)cc1C(F)(F)F + hydrogen atom, [H]	488.4
C-H	Cc1sc(OC(=O)c2cnc(CO)c(O)c2)[c]c1C(F)(F)F + hydrogen atom, [H]	494.6

Cc1sc2c(c1N[Si](C)(C)C)SC(C(=O)O)CC2:

bond	radicals formed	enthalpy of homolysis (kJ/mol)
C-C	methyl radical, [CH3] + C[Si](C)(C)Nc1[c]sc2c1SC(C(=O)O)CC2	435.5
C-N	Cc1[c]c2c(s1)CCC(C(=O)O)S2 + C[Si](C)(C)[NH]	466.6
N-Si	Cc1sc2c(c1[NH])SC(C(=O)O)CC2 + C[Si](C)C	378.8
C-Si	Cc1sc2c(c1N[Si](C)C)SC(C(=O)O)CC2 + methyl radical, [CH3]	387.8
C-C	Cc1sc2c(c1N[Si](C)(C)C)S[CH]CC2 + O=[C]O	344.6
C-O	Cc1sc2c(c1N[Si](C)(C)C)SC([C]=O)CC2 + hydroxyl radical, [OH]	454.3
C-H	[CH2]c1sc2c(c1N[Si](C)(C)C)SC(C(=O)O)CC2 + hydrogen atom, [H]	358.8
N-H	Cc1sc2c(c1[N][Si](C)(C)C)SC(C(=O)O)CC2 + hydrogen atom, [H]	378.6
C-H	[CH2][Si](C)(C)Nc1c(C)sc2c1SC(C(=O)O)CC2 + hydrogen atom, [H]	424.0
C-H	Cc1sc2c(c1N[Si](C)(C)C)S[C](C(=O)O)CC2 + hydrogen atom, [H]	341.4
O-H	Cc1sc2c(c1N[Si](C)(C)C)SC(C([O])=O)CC2 + hydrogen atom, [H]	420.3
C-H	Cc1sc2c(c1N[Si](C)(C)C)SC(C(=O)O)[CH]C2 + hydrogen atom, [H]	410.7
C-H	Cc1sc2c(c1N[Si](C)(C)C)SC(C(=O)O)C[CH]2 + hydrogen atom, [H]	344.2

Cc1scc2c1CCC2N=Cc1conc1[N+](=O)[O-]:

bond	radicals formed	enthalpy of homolysis (kJ/mol)
C-C	methyl radical, [CH3] + O=[N+]([O-])c1nocc1C=NC1CCc2[c]scc21	452.8
C-N	Cc1scc2c1CC[CH]2 + [N]=Cc1conc1[N+](=O)[O-]	281.4
C-C	[CH]=NC1CCc2c1csc2C + O=[N+]([O-])c1[c]con1	483.5
C-H	[CH2]c1scc2c1CCC2N=Cc1conc1[N+](=O)[O-] + hydrogen atom, [H]	361.4
C-H	Cc1s[c]c2c1CCC2N=Cc1conc1[N+](=O)[O-] + hydrogen atom, [H]	491.5
C-H	Cc1scc2c1[CH]CC2N=Cc1conc1[N+](=O)[O-] + hydrogen atom, [H]	369.6
C-H	Cc1scc2c1C[CH]C2N=Cc1conc1[N+](=O)[O-] + hydrogen atom, [H]	413.7
C-H	Cc1scc2c1CC[C]2N=Cc1conc1[N+](=O)[O-] + hydrogen atom, [H]	301.7
C-H	Cc1scc2c1CCC2N=[C]c1conc1[N+](=O)[O-] + hydrogen atom, [H]	416.6
C-H	Cc1scc2c1CCC2N=Cc1[c]onc1[N+](=O)[O-] + hydrogen atom, [H]	504.8

Cc1sccc1F:

bond	radicals formed	enthalpy of homolysis (kJ/mol)
C-C	methyl radical, [CH3] + Fc1[c]scc1	465.2
C-F	Cc1[c]ccs1 + fluorine atom, [F]	526.1
C-H	[CH2]c1sccc1F + hydrogen atom, [H]	364.7
C-H	Cc1s[c]cc1F + hydrogen atom, [H]	492.8
C-H	Cc1sc[c]c1F + hydrogen atom, [H]	489.3

Cc1sccc1[N+](=O)[O-]:

bond	radicals formed	enthalpy of homolysis (kJ/mol)
C-C	methyl radical, [CH3] + O=[N+]([O-])c1[c]scc1	468.8
C-H	[CH2]c1sccc1[N+](=O)[O-] + hydrogen atom, [H]	365.7
C-H	Cc1s[c]cc1[N+](=O)[O-] + hydrogen atom, [H]	495.1
C-H	Cc1sc[c]c1[N+](=O)[O-] + hydrogen atom, [H]	492.2
C-N	Cc1[c]ccs1 + O=[N+][O-]	315.2